## Conformers, computed (isolated molecules, atoms numbered as in the SMILES, hydrogens last, ±0.4 kJ/mol)

### N#Cc1ccc(/C(C[C@H]2CO2)=N/O)cc1

{"conformer": "1", "shape": "C5-C6-C7-C8 154°; C6-C7-C8-C9 99°; C7-C8-C9-C10 -152°; C7-N12-O13-H23 -179°", "energy_above_the_lowest_kj_per_mol": 0.00}
{"conformer": "2", "shape": "C5-C6-C7-C8 29°; C6-C7-C8-C9 -99°; C7-C8-C9-C10 -19°; C7-N12-O13-H23 178°", "energy_above_the_lowest_kj_per_mol": 1.31}

### C1=C[C@H](c2ccco2)[C@@H](Cc2ccccc2)CC1

{"conformer": "1", "shape": "C2-C3-C4-C5 113°; C3-C9-C10-C11 -171°; C9-C10-C11-C12 -106°", "energy_above_the_lowest_kj_per_mol": 0.00}
{"conformer": "2", "shape": "C2-C3-C4-C5 -18°; C3-C9-C10-C11 -180°; C9-C10-C11-C12 -113°", "energy_above_the_lowest_kj_per_mol": 0.52}
{"conformer": "3", "shape": "C2-C3-C4-C5 -18°; C3-C9-C10-C11 -64°; C9-C10-C11-C12 -69°", "energy_above_the_lowest_kj_per_mol": 0.83}
{"conformer": "4", "shape": "C2-C3-C4-C5 -36°; C3-C9-C10-C11 69°; C9-C10-C11-C12 -88°", "energy_above_the_lowest_kj_per_mol": 2.39}

### C#CCC[C@H](C=O)OC(C)=O

{"conformer": "1", "shape": "C2-C3-C4-C5 61°; C3-C4-C5-C6 -175°; C4-C5-C6-O7 -110°; C4-C5-O8-C9 -169°; C5-O8-C9-C10 -175°", "energy_above_the_lowest_kj_per_mol": 0.00}
{"conformer": "2", "shape": "C2-C3-C4-C5 180°; C3-C4-C5-C6 -176°; C4-C5-C6-O7 -113°; C4-C5-O8-C9 -168°; C5-O8-C9-C10 -174°", "energy_above_the_lowest_kj_per_mol": 3.20}
{"conformer": "3", "shape": "C2-C3-C4-C5 -71°; C3-C4-C5-C6 65°; C4-C5-C6-O7 -128°; C4-C5-O8-C9 -159°; C5-O8-C9-C10 -171°", "energy_above_the_lowest_kj_per_mol": 5.07}
{"conformer": "4", "shape": "C2-C3-C4-C5 178°; C3-C4-C5-C6 64°; C4-C5-C6-O7 30°; C4-C5-O8-C9 -86°; C5-O8-C9-C10 179°", "energy_above_the_lowest_kj_per_mol": 5.72}
{"conformer": "5", "shape": "C2-C3-C4-C5 -55°; C3-C4-C5-C6 -57°; C4-C5-C6-O7 -98°; C4-C5-O8-C9 -172°; C5-O8-C9-C10 -177°", "energy_above_the_lowest_kj_per_mol": 6.80}

### C=C[C@H](OC(C)=N)[C@H]1CO1

{"conformer": "1", "shape": "C1-C2-C3-O4 -3°; C2-C3-O4-C5 151°; C3-O4-C5-C6 -180°; C2-C3-C8-C9 -140°", "energy_above_the_lowest_kj_per_mol": 0.00}
{"conformer": "2", "shape": "C1-C2-C3-O4 -125°; C2-C3-O4-C5 156°; C3-O4-C5-C6 -180°; C2-C3-C8-C9 -35°", "energy_above_the_lowest_kj_per_mol": 1.31}
{"conformer": "3", "shape": "C1-C2-C3-O4 -132°; C2-C3-O4-C5 149°; C3-O4-C5-C6 -179°; C2-C3-C8-C9 -146°", "energy_above_the_lowest_kj_per_mol": 2.93}
{"conformer": "4", "shape": "C1-C2-C3-O4 -133°; C2-C3-O4-C5 147°; C3-O4-C5-C6 172°; C2-C3-C8-C9 83°", "energy_above_the_lowest_kj_per_mol": 5.77}
{"conformer": "5", "shape": "C1-C2-C3-O4 -4°; C2-C3-O4-C5 143°; C3-O4-C5-C6 171°; C2-C3-C8-C9 90°", "energy_above_the_lowest_kj_per_mol": 6.18}

### C=C[C@H](OC(C)=N)[C@@H]1CO1

{"conformer": "1", "shape": "C1-C2-C3-O4 -4°; C2-C3-O4-C5 154°; C3-O4-C5-C6 -177°; C2-C3-C8-C9 31°", "energy_above_the_lowest_kj_per_mol": 0.00}
{"conformer": "2", "shape": "C1-C2-C3-O4 7°; C2-C3-O4-C5 89°; C3-O4-C5-C6 179°; C2-C3-C8-C9 -88°", "energy_above_the_lowest_kj_per_mol": 0.40}
{"conformer": "3", "shape": "C1-C2-C3-O4 129°; C2-C3-O4-C5 83°; C3-O4-C5-C6 177°; C2-C3-C8-C9 -92°", "energy_above_the_lowest_kj_per_mol": 1.03}
{"conformer": "4", "shape": "C1-C2-C3-O4 -124°; C2-C3-O4-C5 152°; C3-O4-C5-C6 -177°; C2-C3-C8-C9 128°", "energy_above_the_lowest_kj_per_mol": 1.36}
{"conformer": "5", "shape": "C1-C2-C3-O4 -3°; C2-C3-O4-C5 146°; C3-O4-C5-C6 -178°; C2-C3-C8-C9 138°", "energy_above_the_lowest_kj_per_mol": 4.58}

### C=C[C@H](O/C=C/B(O)O)c1ccc(OC)cc1

{"conformer": "1", "shape": "C1-C2-C3-O4 0°; C2-C3-O4-C5 165°; C3-O4-C5-C6 2°; C5-C6-B7-O8 2°; C6-B7-O8-H24 -180°", "energy_above_the_lowest_kj_per_mol": 0.00}
{"conformer": "2", "shape": "C1-C2-C3-O4 -123°; C2-C3-O4-C5 165°; C3-O4-C5-C6 0°; C5-C6-B7-O8 171°; C6-B7-O8-H24 180°", "energy_above_the_lowest_kj_per_mol": 4.96}
{"conformer": "3", "shape": "C1-C2-C3-O4 -124°; C2-C3-O4-C5 164°; C3-O4-C5-C6 3°; C5-C6-B7-O8 6°; C6-B7-O8-H24 3°", "energy_above_the_lowest_kj_per_mol": 5.21}
{"conformer": "4", "shape": "C1-C2-C3-O4 -123°; C2-C3-O4-C5 164°; C3-O4-C5-C6 5°; C5-C6-B7-O8 -159°; C6-B7-O8-H24 3°", "energy_above_the_lowest_kj_per_mol": 12.92}
{"conformer": "5", "shape": "C1-C2-C3-O4 -122°; C2-C3-O4-C5 70°; C3-O4-C5-C6 -178°; C5-C6-B7-O8 -19°; C6-B7-O8-H24 -8°", "energy_above_the_lowest_kj_per_mol": 19.69}